Conformers (calculated, gas phase, atoms numbered as in the SMILES, hydrogens last, machine-learned potential, ±0.4 kJ/mol)

O=C(NCCl)NCCO:

conformer: shape | relative energy (kJ/mol)
- 1: O1-C2-N3-C4 -175°; C2-N3-C4-Cl5 -73°; O1-C2-N6-C7 1°; C2-N6-C7-C8 -68°; N6-C7-C8-O9 85°; hydrogen bond O9-H···O1 1.87 Å | 0.00
- 2: O1-C2-N3-C4 -179°; C2-N3-C4-Cl5 -73°; O1-C2-N6-C7 -7°; C2-N6-C7-C8 169°; N6-C7-C8-O9 59° | 4.88
- 3: O1-C2-N3-C4 179°; C2-N3-C4-Cl5 72°; O1-C2-N6-C7 7°; C2-N6-C7-C8 -85°; N6-C7-C8-O9 -61° | 5.28
- 4: O1-C2-N3-C4 -179°; C2-N3-C4-Cl5 -72°; O1-C2-N6-C7 -8°; C2-N6-C7-C8 155°; N6-C7-C8-O9 -63° | 9.10
- 5: O1-C2-N3-C4 -177°; C2-N3-C4-Cl5 -73°; O1-C2-N6-C7 -6°; C2-N6-C7-C8 -77°; N6-C7-C8-O9 -180° | 12.86

18
O=C(NCCl)NCCO conformer 1, 0.00 kJ/mol
O 0.696 1.562 0.751
C 0.789 0.377 0.466
N 1.702 -0.426 1.126
C 1.972 -1.768 0.822
Cl 0.655 -2.936 1.329
N 0.074 -0.233 -0.512
C -0.865 0.518 -1.338
C -2.104 1.034 -0.614
O -1.904 2.265 0.036
H 2.011 -0.050 2.005
H 2.860 -2.101 1.343
H 2.073 -1.919 -0.247
H -0.086 -1.222 -0.418
H -0.337 1.362 -1.782
H -1.165 -0.153 -2.142
H -2.893 1.194 -1.350
H -2.453 0.262 0.084
H -1.026 2.234 0.442

18
O=C(NCCl)NCCO conformer 2, 4.88 kJ/mol
O 1.886 -1.663 -0.321
C 1.373 -0.679 0.173
N 2.070 0.104 1.084
C 1.564 1.245 1.722
Cl 1.420 2.718 0.641
N 0.082 -0.290 -0.055
C -0.670 -1.015 -1.062
C -2.123 -0.628 -0.966
O -2.191 0.779 -1.163
H 3.064 -0.033 1.047
H 2.222 1.550 2.526
H 0.559 1.078 2.090
H -0.114 0.700 -0.025
H -0.548 -2.080 -0.885
H -0.297 -0.797 -2.065
H -2.516 -0.899 0.017
H -2.690 -1.159 -1.734
H -3.092 1.071 -1.022

18
O=C(NCCl)NCCO conformer 3, 5.28 kJ/mol
O -0.715 1.652 -1.043
C -0.461 0.469 -0.938
N -0.288 -0.326 -2.061
C 0.019 -1.694 -2.047
Cl -1.364 -2.776 -1.521
N -0.271 -0.168 0.262
C -0.532 0.593 1.481
C 0.684 1.404 1.880
O 1.800 0.574 2.149
H -0.661 0.082 -2.900
H 0.817 -1.917 -1.348
H 0.277 -2.032 -3.042
H -0.520 -1.143 0.287
H -0.760 -0.124 2.266
H -1.386 1.254 1.332
H 0.473 1.945 2.801
H 0.911 2.130 1.097
H 1.977 0.079 1.346

18
O=C(NCCl)NCCO conformer 4, 9.10 kJ/mol
O -0.469 0.120 2.354
C -0.286 -0.457 1.304
N -0.131 -1.836 1.267
C 0.111 -2.597 0.116
Cl -1.333 -2.750 -1.007
N -0.160 0.165 0.083
C -0.431 1.596 0.010
C 0.315 2.183 -1.168
O 1.715 2.066 -1.018
H -0.462 -2.296 2.097
H 0.367 -3.614 0.384
H 0.885 -2.157 -0.501
H -0.501 -0.369 -0.703
H -1.502 1.791 -0.082
H -0.084 2.041 0.939
H -0.017 1.701 -2.096
H 0.094 3.245 -1.250
H 1.890 1.166 -0.729

CC(=O)c1cccnc1CN:

- 1: C1-C2-C4-C5 25°; N8-C9-C10-N11 93°; C9-C10-N11-H20 65° | 0.00
- 2: C1-C2-C4-C5 -17°; N8-C9-C10-N11 15°; C9-C10-N11-H20 -49° | 4.04
- 3: C1-C2-C4-C5 -20°; N8-C9-C10-N11 -99°; C9-C10-N11-H20 -84°; hydrogen bond N11-H···O3 2.22 Å | 5.87
- 4: C1-C2-C4-C5 -140°; N8-C9-C10-N11 -123°; C9-C10-N11-H20 179° | 7.13
- 5: C1-C2-C4-C5 145°; N8-C9-C10-N11 21°; C9-C10-N11-H20 -47° | 9.74